Bond dissociation enthalpy by substituent (computed, isolated molecules, 298.15 K, ±2 kJ/mol):

substituent,molecule,product,bond dissociation enthalpy (kJ/mol)
methylthio,CSCOC(=O)NCCl,CSC[O] + O=[C]NCCl,408.6
carbamoyl,NC(=O)COC(=O)NCCl,NC(=O)C[O] + O=[C]NCCl,414.7
vinyl,C=CCOC(=O)NCCl,C=CC[O] + O=[C]NCCl,424.0
H,COC(=O)NCCl,C[O] + O=[C]NCCl,424.1
methyl,CCOC(=O)NCCl,CC[O] + O=[C]NCCl,424.4

substituent,molecule,product,bond dissociation enthalpy (kJ/mol)
cyclopropyl,O=C(O)CNS(=O)(=O)c1cccc(C2CC2)c1,[CH2]C(=O)O + [NH]S(=O)(=O)c1cccc(C2CC2)c1,352.9
dimethylamino,CN(C)c1cccc(S(=O)(=O)NCC(=O)O)c1,CN(C)c1cccc(S([NH])(=O)=O)c1 + [CH2]C(=O)O,356.6
acetamido,CC(=O)Nc1cccc(S(=O)(=O)NCC(=O)O)c1,CC(=O)Nc1cccc(S([NH])(=O)=O)c1 + [CH2]C(=O)O,358.0
hydroxymethyl,O=C(O)CNS(=O)(=O)c1cccc(CO)c1,[CH2]C(=O)O + [NH]S(=O)(=O)c1cccc(CO)c1,363.9
methylsulfonyl,CS(=O)(=O)c1cccc(S(=O)(=O)NCC(=O)O)c1,CS(=O)(=O)c1cccc(S([NH])(=O)=O)c1 + [CH2]C(=O)O,364.1

substituent,molecule,product,bond dissociation enthalpy (kJ/mol)
fluoromethyl,N#CCNC(CF)C(=O)O,N#CCNC([C]=O)CF + [OH],451.3
aminomethyl,N#CCNC(CN)C(=O)O,N#CCNC([C]=O)CN + [OH],455.4
4-cyanophenyl,N#CCNC(C(=O)O)c1ccc(C#N)cc1,N#CCNC([C]=O)c1ccc(C#N)cc1 + [OH],457.0
methylthio,CSC(NCC#N)C(=O)O,CSC([C]=O)NCC#N + [OH],457.6
carbamoyl,N#CCNC(C(N)=O)C(=O)O,N#CCNC([C]=O)C(N)=O + [OH],477.7